Reaction enthalpies from bond strengths, computed (gas phase, 298.15 K, bond dissociation enthalpies in kcal/mol, from a machine-learned potential, ±0.5 kcal/mol)

NCC(=O)OCC(=O)O + CCl -> CC(=O)O + NCC(=O)OCCl
Broken: C-C in NCC(=O)OCC(=O)O 90.0, C-Cl in CCl 83.6
Formed: C-C in CC(=O)O 93.8, C-Cl in NCC(=O)OCCl 80.8
ΔH = 173.6 - 174.6 = -1.0 kcal/mol

NCC(=O)OCCO + ClCl -> NCC(=O)OC(Cl)CO + Cl
Broken: C-H in NCC(=O)OCCO 99.3, Cl-Cl in ClCl 57.8
Formed: C-Cl in NCC(=O)OC(Cl)CO 84.3, H-Cl in Cl 103.0
ΔH = 157.1 - 187.3 = -30.2 kcal/mol

NCC(=O)OCF + [H][H] -> NCC=O + OCF
Broken: C-O in NCC(=O)OCF 94.1, H-H in [H][H] 104.1
Formed: C-H in NCC=O 88.9, O-H in OCF 104.2
ΔH = 198.2 - 193.1 = 5.1 kcal/mol